Conformers of C=CN1[C@@H](C)[C@@](N)(B(O)O)S[C@@H]1CC (computed, gas phase, atoms numbered as in the SMILES, hydrogens last, ±0.1 kcal/mol)

| conformer | shape | ΔE (kcal/mol) |
| --- | --- | --- |
| 1 | C1-C2-N3-C4 12°; C4-C6-N7-H22 -48°; C4-C6-B8-O9 -91°; C6-B8-O9-H24 -5°; C6-B8-O10-H25 4°; hydrogen bond O9-H···N7 2.22 Å | 0.00 |
| 2 | C1-C2-N3-C4 13°; C4-C6-N7-H22 78°; C4-C6-B8-O9 96°; C6-B8-O9-H24 2°; C6-B8-O10-H25 -180° | 2.89 |
| 3 | C1-C2-N3-C4 -177°; C4-C6-N7-H22 -69°; C4-C6-B8-O9 25°; C6-B8-O9-H24 174°; C6-B8-O10-H25 -175° | 5.90 |
| 4 | C1-C2-N3-C4 6°; C4-C6-N7-H22 -166°; C4-C6-B8-O9 -59°; C6-B8-O9-H24 -176°; C6-B8-O10-H25 176° | 10.02 |
| 5 | C1-C2-N3-C4 10°; C4-C6-N7-H22 78°; C4-C6-B8-O9 138°; C6-B8-O9-H24 174°; C6-B8-O10-H25 -174° | 10.89 |